Computed geometry (gas phase, Å, at the energy minimum)

16
C4H6BNO4
H -1.07 2.01 -0.51
H 0.16 -1.56 0.76
H -0.06 2.05 1.60
C 0.05 1.13 1.04
C -0.51 1.14 -0.18
C -0.42 0.05 -1.16
B 0.79 -0.02 1.80
C 0.67 -0.61 -1.54
O -2.65 0.43 -1.59
O 0.71 -1.36 1.51
H 1.62 -0.38 -1.09
O -1.70 -1.20 -2.65
N -1.69 -0.27 -1.86
O 1.55 0.36 2.86
H 1.95 -0.39 3.30
H 0.61 -1.38 -2.29
SMILES: C=C(/C=C\B(O)O)[N+](=O)[O-]

17
C7H9Br
H -1.79 1.73 -1.10
C -1.38 0.77 -0.81
C 0.63 -0.60 -0.12
H 1.79 1.86 -0.17
H -0.08 -0.58 1.98
H 0.59 -1.31 -0.94
C 0.44 -1.19 1.25
H 2.54 -1.48 0.58
Br -3.99 -0.21 -1.27
H 2.18 0.17 1.26
C 1.80 -0.73 0.81
H 0.28 2.81 -0.65
C -2.18 -0.30 -0.79
H -1.86 -1.29 -0.50
C 0.74 1.86 -0.41
C 0.03 0.73 -0.44
H 0.26 -2.25 1.33
SMILES: C=C(/C=C/Br)C1CC1

17
C7H9Br
C -1.19 -0.97 1.44
H 0.76 -2.04 1.51
C 0.03 -1.60 0.84
H -2.12 -1.07 0.89
H -2.43 0.71 -0.31
H -1.67 1.45 -1.82
C -0.32 0.62 -0.43
H -0.08 -2.09 -0.11
C -1.54 0.94 -0.88
Br 3.09 0.09 0.33
C 0.83 1.01 -1.26
H 0.55 1.50 -2.18
H 2.83 1.24 -1.86
H 0.51 0.41 1.57
C 2.15 0.87 -1.10
C -0.11 -0.10 0.86
H -1.30 -0.97 2.51
SMILES: C=C(/C=C\Br)C1CC1

21
C10H9BrO
C 0.33 -0.14 -0.62
H 0.34 1.97 -0.95
H 2.88 -2.26 -1.22
H 3.95 -0.15 -1.92
O -0.99 -0.15 -0.20
C 1.02 -1.34 -0.69
C 0.91 1.06 -1.02
Br -5.41 0.02 1.00
C -0.26 0.37 2.03
C -3.59 -0.05 0.55
H 0.79 0.35 1.79
C -2.63 0.17 1.45
H 0.54 -2.25 -0.37
C 2.93 -0.14 -1.55
C 2.33 -1.34 -1.16
C -1.21 0.14 1.12
H -3.40 -0.27 -0.49
H -0.55 0.59 3.05
H -2.88 0.39 2.48
H 2.68 1.97 -1.80
C 2.22 1.05 -1.49
SMILES: C=C(/C=C/Br)Oc1ccccc1

21
C10H9BrO
H -2.16 -2.17 2.23
C -1.84 0.32 1.05
H -2.19 0.96 0.25
H -2.11 1.88 2.44
C -1.78 0.86 2.26
H 2.95 0.99 0.53
C 2.47 1.12 -1.56
C 1.10 0.00 0.09
O -0.93 -1.09 -0.66
C 0.19 -0.33 -0.91
C 2.24 0.73 -0.25
C -1.66 -2.17 1.28
H 3.35 1.68 -1.82
H -1.35 -3.11 0.84
H 0.93 -0.31 1.11
C -1.45 -1.03 0.62
H -0.31 -0.24 -2.98
C 0.41 0.04 -2.23
C 1.55 0.77 -2.55
H 1.72 1.06 -3.58
Br -1.12 0.03 3.81
SMILES: C=C(/C=C\Br)Oc1ccccc1

16
C5H7BrO2S
H 0.31 -2.14 -0.62
S 1.02 0.66 -0.62
C 0.13 0.25 0.87
H 0.60 2.14 1.68
Br -1.32 -3.69 0.50
H -0.82 -0.12 -1.88
C -0.37 -2.10 0.21
O 1.62 1.95 -0.45
H -1.22 -1.11 1.84
H -0.42 1.01 2.75
H 0.24 1.02 -2.76
O 1.83 -0.47 -0.98
C -0.54 -1.04 1.00
H -0.91 1.64 -1.54
C 0.10 1.19 1.82
C -0.27 0.81 -1.82
SMILES: C=C(/C=C/Br)S(C)(=O)=O